Conformers (calculated, isolated molecules, atoms numbered as in the SMILES, hydrogens last, from a machine-learned potential, ±0.4 kJ/mol):

C1C[C@H]2CC[C@H]3CCC[C@@H]3S[C@@H]2C1:

| conformer | shape | energy above the lowest (kJ/mol) |
| --- | --- | --- |
| 1 | differs in other angles | 0.00 |
| 2 | differs in other angles | 3.87 |

C1C[C@H]2CC[C@@H]3CCC[C@@H]3S[C@H]2C1:

| conformer | shape | energy above the lowest (kJ/mol) |
| --- | --- | --- |
| 1 | differs in other angles | 0.00 |
| 2 | differs in other angles | 3.63 |
| 3 | differs in other angles | 11.44 |

C1C[C@H]2CC[C@H]3CCN[C@H]3[C@@H]2C1:

| conformer | shape | energy above the lowest (kJ/mol) |
| --- | --- | --- |
| 1 | C2 on C3 equatorial; C7 on C6 axial; N9 on C10 equatorial; C12 on C11 equatorial | 0.00 |
| 2 | differs in other angles | 7.19 |
| 3 | differs in other angles | 11.09 |

C1C[C@H]2CC[C@H]3CCNC[C@H]3[C@H]2C1:

| conformer | shape | energy above the lowest (kJ/mol) |
| --- | --- | --- |
| 1 | differs in other angles | 0.00 |
| 2 | differs in other angles | 11.53 |
| 3 | differs in other angles | 20.72 |
| 4 | differs in other angles | 23.24 |

C1C[C@H]2CC[C@H]3CCNC[C@@H]3[C@H]2C1:

| conformer | shape | energy above the lowest (kJ/mol) |
| --- | --- | --- |
| 1 | C2 on C3 axial; C7 on C6 equatorial; C10 on C11 equatorial; C13 on C12 equatorial; C5 on C6 equatorial; C12 on C11 equatorial | 0.00 |
| 2 | differs in other angles | 8.28 |

C1C[C@H]2CC[C@@H]3CCNC[C@H]3[C@H]2C1:

| conformer | shape | energy above the lowest (kJ/mol) |
| --- | --- | --- |
| 1 | C2 on C3 equatorial; C7 on C6 equatorial; C10 on C11 equatorial; C13 on C12 axial; C5 on C6 equatorial; C12 on C11 equatorial | 0.00 |
| 2 | differs in other angles | 17.91 |
| 3 | differs in other angles | 28.35 |